## Conformers, computed (gas phase, atoms numbered as in the SMILES, hydrogens last, machine-learned potential, ±0.4 kJ/mol)

### CCc1cc(C(F)(F)F)ccc1C(=O)N[C@@H]1C[C@H]1CC

conformer,shape,ΔE (kJ/mol)
1,C1-C2-C3-C4 -107°; C4-C5-C6-F7 92°; C11-C12-C13-O14 -132°; C12-C13-N15-C16 176°; C13-N15-C16-C17 152°,0.00
2,C1-C2-C3-C4 107°; C4-C5-C6-F7 -165°; C11-C12-C13-O14 131°; C12-C13-N15-C16 180°; C13-N15-C16-C17 147°,0.08
3,C1-C2-C3-C4 85°; C4-C5-C6-F7 -87°; C11-C12-C13-O14 -135°; C12-C13-N15-C16 177°; C13-N15-C16-C17 143°,0.87
4,C1-C2-C3-C4 106°; C4-C5-C6-F7 18°; C11-C12-C13-O14 130°; C12-C13-N15-C16 177°; C13-N15-C16-C17 138°,2.19
5,C1-C2-C3-C4 -90°; C4-C5-C6-F7 -27°; C11-C12-C13-O14 79°; C12-C13-N15-C16 -5°; C13-N15-C16-C17 148°,6.11

### CCc1cc(C(N)=O)c(N(C)C)c(C=O)c1C(C)(C)CC

conformer,shape,ΔE (kJ/mol)
1,C1-C2-C3-C4 -97°; C4-C5-C6-N7 -47°; C5-C6-N7-H28 -14°; C5-C9-N10-C11 -45°; C9-C13-C14-O15 102°,0.00
2,C1-C2-C3-C4 73°; C4-C5-C6-N7 -161°; C5-C6-N7-H28 -177°; C5-C9-N10-C11 84°; C9-C13-C14-O15 77°,3.91
3,C1-C2-C3-C4 98°; C4-C5-C6-N7 47°; C5-C6-N7-H28 14°; C5-C9-N10-C11 45°; C9-C13-C14-O15 -103°,5.26
4,C1-C2-C3-C4 12°; C4-C5-C6-N7 47°; C5-C6-N7-H28 15°; C5-C9-N10-C11 -88°; C9-C13-C14-O15 -104°,5.85
5,C1-C2-C3-C4 -96°; C4-C5-C6-N7 117°; C5-C6-N7-H28 -15°; C5-C9-N10-C11 97°; C9-C13-C14-O15 100°,6.82

### CCc1cc(C(N)=O)cn1C(N)=O

conformer,shape,ΔE (kJ/mol)
1,C1-C2-C3-C4 -3°; C4-C5-C6-N7 -4°; C5-C6-N7-H20 -172°; C9-N10-C11-N12 16°; N10-C11-N12-H23 27°,0.00
2,C1-C2-C3-C4 98°; C4-C5-C6-N7 -4°; C5-C6-N7-H20 -17°; C9-N10-C11-N12 14°; N10-C11-N12-H23 173°,0.69
3,C1-C2-C3-C4 96°; C4-C5-C6-N7 -165°; C5-C6-N7-H20 27°; C9-N10-C11-N12 18°; N10-C11-N12-H23 173°,5.70
4,C1-C2-C3-C4 -6°; C4-C5-C6-N7 170°; C5-C6-N7-H20 -171°; C9-N10-C11-N12 -172°; N10-C11-N12-H23 171°,6.09
5,C1-C2-C3-C4 108°; C4-C5-C6-N7 -4°; C5-C6-N7-H20 -18°; C9-N10-C11-N12 155°; N10-C11-N12-H23 -171°,12.32

### CCc1cc([C@@H](O)c2ccccc2)ncn1

conformer,shape,ΔE (kJ/mol)
1,C1-C2-C3-C4 105°; C4-C5-C6-O7 -171°; C5-C6-O7-H24 -12°; C5-C6-C8-C9 97°; hydrogen bond O7-H···N14 1.95 Å,0.00
2,C1-C2-C3-C4 -107°; C4-C5-C6-O7 -168°; C5-C6-O7-H24 -15°; C5-C6-C8-C9 -80°; hydrogen bond O7-H···N14 1.96 Å,0.21
3,C1-C2-C3-C4 -105°; C4-C5-C6-O7 -166°; C5-C6-O7-H24 -16°; C5-C6-C8-C9 102°; hydrogen bond O7-H···N14 1.97 Å,0.28
4,C1-C2-C3-C4 -112°; C4-C5-C6-O7 -176°; C5-C6-O7-H24 -7°; C5-C6-C8-C9 95°; hydrogen bond O7-H···N14 1.94 Å,0.41

### CCc1cc(C)c(Cl)c([C@@H](CC(=O)c2cccnc2)C(=O)OC)c1

conformer,shape,ΔE (kJ/mol)
1,C1-C2-C3-C4 -91°; C7-C9-C10-C11 -72°; C9-C10-C11-C12 -159°; C10-C11-C12-O13 18°; C11-C12-C14-C15 176°,0.00
2,C1-C2-C3-C4 -172°; C7-C9-C10-C11 83°; C9-C10-C11-C12 -177°; C10-C11-C12-O13 1°; C11-C12-C14-C15 180°,4.85
3,C1-C2-C3-C4 93°; C7-C9-C10-C11 -72°; C9-C10-C11-C12 -159°; C10-C11-C12-O13 14°; C11-C12-C14-C15 178°,5.29
4,C1-C2-C3-C4 -87°; C7-C9-C10-C11 -71°; C9-C10-C11-C12 -159°; C10-C11-C12-O13 15°; C11-C12-C14-C15 -3°,7.53
5,C1-C2-C3-C4 -179°; C7-C9-C10-C11 82°; C9-C10-C11-C12 71°; C10-C11-C12-O13 5°; C11-C12-C14-C15 179°,8.64

### CCc1cc(C)c(OC)cc1F

conformer,shape,ΔE (kJ/mol)
1,C1-C2-C3-C4 99°; C5-C7-O8-C9 180°,0.00
2,C1-C2-C3-C4 1°; C5-C7-O8-C9 -180°,3.04